## Calculated vibrations of O=C=C(O)CCc1ccccc1, C10H10O2 (gas phase, harmonic)

Vibrational wavenumbers, cm⁻¹: 35, 45, 81, 110, 192, 193, 281, 338, 369, 392, 413, 449, 495, 505, 576, 628, 673, 714, 739, 769, 778, 864, 905, 944, 966, 991, 1008, 1012, 1019, 1050, 1099, 1157, 1176, 1199, 1218, 1229, 1248, 1283, 1328, 1352, 1369, 1375, 1443, 1466, 1487, 1494, 1533, 1631, 1652, 2173, 3032, 3041, 3082, 3095, 3171, 3172, 3189, 3198, 3210, 3753
Zero-point energy: 462.9 kJ/mol
Entropy at 298.15 K (vibrations below 60 cm^-1 counted as 60): 435.0 J/(mol K)
Rotational constants (GHz): 1.929, 0.559, 0.515